Computed isomers (gas phase, 298.15 K)

C12H16N6S (±0.3 kcal/mol)

| isomer | enthalpy above the lowest of these (kcal/mol) |
| --- | --- |
| c1[nH]cc2c(S[C@@H]3CN[C@H]4NCC[C@H]4C3)nnnc12 | 0.0 |
| c1[nH]cc2c(S[C@@H]3CN[C@@H]4NCC[C@@H]4C3)nnnc12 | 1.1 |
| c1[nH]cc2c(S[C@@H]3CN[C@@H]4NCC[C@H]4C3)nnnc12 | 1.8 |
| c1[nH]cc2c(S[C@@H]3CN[C@H]4NCC[C@@H]4C3)nnnc12 | 2.3 |

C7H14S (±0.18 kcal/mol)

| isomer | enthalpy above the lowest of these (kcal/mol) |
| --- | --- |
| CC[C@@H]1CCC[C@H]1S | 0.0 |
| CC[C@@H]1CCC[C@@H]1S | 0.6 |

C11H11NO (±0.6 kcal/mol)

| isomer | enthalpy above the lowest of these (kcal/mol) |
| --- | --- |
| C=CC[C@@H](O)c1ccc(C#N)cc1 | 0.0 |
| C=C[C@@H](O)Cc1ccc(C#N)cc1 | 0.5 |

C10H10F2O3 (±0.7 kcal/mol)

| isomer | enthalpy above the lowest of these (kcal/mol) |
| --- | --- |
| O=C(O)[C@@H](COc1ccccc1)C(F)F | 0.0 |
| O=C(O)C(F)(F)c1ccccc1CCO | 0.0 |
| O=C(OCCF)OCc1ccc(F)cc1 | 6.2 |